Effects of one substituent, computed (isolated molecules, 298.15 K, ±0.5 kcal/mol):

Bond dissociation enthalpy

substituent: molecule, product, bond dissociation enthalpy (kcal/mol)
methoxy: COc1cc(CN)[nH]n1, COc1[c]c(CN)[nH]n1 + [H], 121.6
2-furyl: NCc1cc(-c2ccco2)n[nH]1, NCc1[c]c(-c2ccco2)n[nH]1 + [H], 121.2
hydroxy: NCc1cc(O)n[nH]1, NCc1[c]c(O)n[nH]1 + [H], 121.7
vinyl: C=Cc1cc(CN)[nH]n1, C=Cc1[c]c(CN)[nH]n1 + [H], 120.2
benzyl: NCc1cc(Cc2ccccc2)n[nH]1, NCc1[c]c(Cc2ccccc2)n[nH]1 + [H], 120.4

substituent: molecule, product, bond dissociation enthalpy (kcal/mol)
acetamido: CC(=O)NC(O)C(=O)OCCO, CC(=O)NC([O])C(=O)OCCO + [H], 110.0
fluoro: O=C(OCCO)C(O)F, [O]C(F)C(=O)OCCO + [H], 108.8
carbamoyl: NC(=O)C(O)C(=O)OCCO, NC(=O)C([O])C(=O)OCCO + [H], 110.5
H: O=C(CO)OCCO, [O]CC(=O)OCCO + [H], 109.3
ethynyl: C#CC(O)C(=O)OCCO, C#CC([O])C(=O)OCCO + [H], 111.6

Hydrolysis of the C(=O)-N bond with O

substituent: molecule, product, reaction enthalpy (kcal/mol)
oxiranyl: NCCNC(=O)CC1CO1, NCCN + O=C(O)CC1CO1, 9.3
hydroperoxy: NCCNC(=O)COO, NCCN + O=C(O)COO, 8.3
nitrooxy: NCCNC(=O)CO[N+](=O)[O-], NCCN + O=C(O)CO[N+](=O)[O-], 10.1
trifluoromethyl: NCCNC(=O)CC(F)(F)F, NCCN + O=C(O)CC(F)(F)F, 9.3
methyl: CCC(=O)NCCN, CCC(=O)O + NCCN, 6.4